**Computed conformers of CC#C[C@H]1CNC[C@@H](N)C1 (isolated molecules, atoms numbered as in the SMILES, hydrogens last, ±0.004 eV)**

conformer: shape, ΔE (eV)
1: C7-C8-N9-H21 59°; C3 on C4 equatorial; N9 on C8 equatorial, 0.000
2: C7-C8-N9-H21 68°; C3 on C4 equatorial; N9 on C8 equatorial, 0.004
3: C7-C8-N9-H21 -170°; C3 on C4 axial; N9 on C8 axial, 0.063
4: C7-C8-N9-H21 -80°; C3 on C4 axial; N9 on C8 axial, 0.099